**Bond lengths and angles (computed, gas phase, atoms numbered as in the SMILES, hydrogens last)**

Cc1ccc(C(F)(F)F)c([C@@H](C)CN(C)C)c1C:

| bond | length (Å) |
| --- | --- |
| C1-C2 | 1.503 |
| C2:C3 | 1.387 |
| C3:C4 | 1.384 |
| C4:C5 | 1.388 |
| C5-C6 | 1.507 |
| C6-F7 | 1.345 |
| C6-F8 | 1.337 |
| C6-F9 | 1.345 |
| C5:C10 | 1.410 |
| C10-C11 | 1.524 |
| C11-C12 | 1.531 |
| C11-C13 | 1.534 |
| C13-N14 | 1.455 |
| N14-C15 | 1.453 |
| N14-C16 | 1.452 |
| C10:C17 | 1.407 |
| C17-C18 | 1.508 |
| C17:C2 | 1.408 |

| angle | value (degrees) |
| --- | --- |
| C1-C2-C3 | 119.2 |
| C1-C2-C17 | 120.8 |
| C3-C2-C17 | 120.0 |
| C2-C3-C4 | 120.5 |
| C3-C4-C5 | 119.8 |
| C4-C5-C6 | 116.8 |
| C4-C5-C10 | 121.5 |
| C6-C5-C10 | 121.7 |
| C5-C6-F7 | 112.6 |
| C5-C6-F8 | 112.2 |
| C5-C6-F9 | 112.6 |
| F7-C6-F8 | 106.2 |
| F7-C6-F9 | 106.7 |
| F8-C6-F9 | 106.2 |

N[C@@H]1CC[C@@H](CO)CNC1:

| bond | length (Å) |
| --- | --- |
| N1-C2 | 1.463 |
| C2-C3 | 1.524 |
| C3-C4 | 1.527 |
| C4-C5 | 1.532 |
| C5-C6 | 1.518 |
| C6-O7 | 1.427 |
| C5-C8 | 1.539 |
| C8-N9 | 1.452 |
| N9-C10 | 1.449 |
| C10-C2 | 1.527 |

| angle | value (degrees) |
| --- | --- |
| N1-C2-C3 | 108.9 |
| N1-C2-C10 | 107.3 |
| C3-C2-C10 | 113.7 |
| C2-C3-C4 | 113.2 |
| C3-C4-C5 | 115.8 |
| C4-C5-C6 | 110.0 |
| C4-C5-C8 | 114.7 |
| C6-C5-C8 | 110.8 |
| C5-C6-O7 | 108.3 |
| C5-C8-N9 | 117.8 |
| C8-N9-C10 | 115.0 |
| N9-C10-C2 | 117.7 |